Geometry (calculated, gas phase, Å, at the energy minimum)

41
C14H20N4O2S
C -0.4090 1.8252 -0.4373
H 1.6720 2.3615 -0.2718
C -1.2650 0.7091 -1.0274
H 3.0178 -0.1836 -1.7334
O 1.3458 0.0886 1.1736
H -1.9090 3.3682 -0.5608
H -0.2454 3.9733 -0.4604
C 2.9661 -0.0498 -0.6539
H -0.4110 -0.9396 2.0725
H -1.3704 -4.8609 0.6465
C -0.7107 -2.8780 1.1995
H 3.2631 0.4857 1.8817
S -1.2748 0.8008 -2.8771
H 1.9105 0.6950 3.0044
H 2.2017 1.9041 1.7455
C -1.7148 2.5578 -2.9681
H 0.9925 -3.9395 0.4246
N -2.9613 -3.0376 2.8071
C -1.0243 -1.8263 2.0392
N -0.7979 -0.5668 -0.5504
H 3.6016 0.7957 -0.3920
C 2.2346 0.8366 1.9767
H -1.3858 -1.3107 -0.9079
H 3.3462 -0.9513 -0.1797
C 1.5253 0.2092 -0.2388
H -2.7220 2.6905 -2.5587
N 1.0562 -2.1721 -0.4796
H -0.5590 1.7804 0.6464
C 1.0632 1.5813 -0.7332
C 0.5983 -0.8579 -0.8556
C -1.5631 -3.9849 1.2539
H -2.3019 0.8321 -0.7086
C 0.4978 -2.9713 0.3364
H 0.7763 -0.8041 -1.9374
C -2.1633 -1.9709 2.8262
H -1.7073 2.8320 -4.0189
H 1.2376 1.6421 -1.8085
O -0.8077 3.3862 -2.2986
C -0.8773 3.2005 -0.8952
N -2.6564 -4.0590 2.0080
H -2.4692 -1.1919 3.5109
SMILES: CO[C@]1(C)C[C@H]2COCS[C@H]2N[C@@H]1/N=C\c1ccnnc1

41
C14H20N4O2S
H 0.9289 0.8702 -2.0730
O 1.1562 -3.9964 -1.9175
C 0.8460 0.4814 2.4498
C 0.8235 0.8227 -0.0504
N -5.2627 2.9074 0.4287
C 1.2760 -2.0196 -0.4633
H -0.3341 -1.1413 -1.5716
C 1.3268 -0.0610 1.1111
H 3.1460 1.7945 1.7096
C -1.1169 2.0942 0.1752
C -2.5670 2.3203 0.2503
H -3.1834 0.2795 -0.0177
C 0.7463 -3.4286 -0.6844
O 2.7459 -0.1616 1.0986
H -0.4802 2.9831 0.2590
H 0.9286 -3.8320 -3.9143
N -4.3726 3.8898 0.5388
C -3.0756 3.6042 0.4516
H -0.4321 -3.1982 -2.9498
N 1.2405 0.2676 -1.3200
N -0.6334 0.9286 0.0289
C 0.6577 -3.2864 -3.0154
H -5.6192 0.9188 0.1576
C 3.4791 1.0405 0.9917
C 0.8446 -1.4919 0.9008
H -0.2371 0.4112 2.5294
H 1.2712 1.8194 0.0371
H -0.3519 -3.4212 -0.6349
C 0.7632 -1.0867 -1.5482
H 2.3645 -2.0316 -0.5177
C -3.4958 1.3019 0.1378
H 1.2967 -0.1065 3.2476
H 4.5114 0.7856 1.2138
H 1.1271 1.5262 2.5886
H -0.2441 -1.5130 0.9874
C -4.8344 1.6579 0.2353
H 1.1182 -4.0961 0.0910
H 1.2623 -2.1117 1.6970
H -2.4132 4.4551 0.5529
S 1.3656 -1.6252 -3.1724
H 3.4276 1.4490 -0.0191
SMILES: CO[C@]1(C)C[C@H]2COCS[C@@H]2N[C@H]1/N=C/c1ccnnc1

41
C14H20N4O2S
C 1.2960 -0.8881 1.4037
C -0.2240 0.2216 -0.2514
S 3.3961 0.1714 -1.9638
H 0.6791 0.6413 -2.0193
C 4.5030 -1.1745 -1.4657
H 0.0696 2.8072 0.3852
H -1.9195 1.2582 -2.5195
C 3.6015 -1.5284 0.6613
C -1.0490 -0.2939 2.0775
N -0.8000 -1.0559 -0.6791
H 5.4477 -1.0118 -1.9759
H 0.9333 -1.8834 1.1377
N 0.9416 0.5537 -1.0443
C -2.0104 -1.1182 -1.0662
C 2.4829 -0.5064 0.5261
H -1.8951 0.3758 1.9169
C -2.8249 1.1218 -1.9419
H 4.0665 -2.1258 -1.7886
H 2.8542 0.4727 0.8288
N -3.7128 2.1034 -2.0563
H 1.5904 -0.9006 2.4555
H 3.9275 -1.5918 1.6980
C -5.1166 0.9476 -0.6550
H -0.7724 -0.2537 3.1297
H -1.0934 2.4238 1.6830
N -4.8682 2.0243 -1.3959
H -4.4815 -0.9696 0.1037
O 0.6932 1.3404 1.7166
C -0.0337 2.5184 1.4326
C 2.0280 -0.4061 -0.9207
C -4.2284 -0.1149 -0.5087
H -0.9360 1.0404 -0.3587
H 3.2382 -2.5188 0.3527
H 1.7428 -1.4059 -1.2748
C -3.0142 -0.0233 -1.1595
H -2.3831 -2.1032 -1.3450
O 4.7581 -1.1973 -0.0901
C 0.1574 0.1113 1.2409
H 0.3991 3.2972 2.0539
H -6.0773 0.9479 -0.1594
H -1.3658 -1.3068 1.8360
SMILES: CO[C@]1(C)C[C@H]2COCS[C@@H]2N[C@H]1/N=C\c1ccnnc1

23
C8H11N3O
N -1.0862 -0.8350 -1.3584
C -0.1788 -0.0638 0.7508
H -2.8569 -0.0970 -0.4511
H -1.0409 -0.3559 1.3280
H -0.1380 -1.2231 -3.1866
H 2.9983 1.1407 -0.9290
H -1.8924 -1.3182 -3.2018
C 2.0886 0.7874 -0.4602
H -2.2690 -1.6462 0.1706
H 2.6091 1.4937 2.9214
O -0.2530 0.3329 3.5244
C -2.3742 -1.0397 -0.7265
C -0.0863 -0.2386 -0.6401
H -3.0195 -1.5740 -1.4173
C -1.0481 -0.7642 -2.8032
H -1.0995 0.2652 -3.1734
C 1.0953 0.2261 -1.2454
C 0.8786 0.5105 1.4300
N 1.8316 1.2338 3.5018
C 0.7495 0.6780 2.9220
H 1.8275 1.3902 4.4910
H 1.2507 0.1581 -2.3102
N 2.0136 0.9392 0.8633
SMILES: CN(C)c1ccnc(C(N)=O)c1

16
C4H6N4OS
N 0.6217 0.2777 -0.5125
S -2.6508 -0.4535 2.7638
H 1.8049 1.5409 -1.6840
C 0.5716 0.1577 0.8319
H 2.1680 -0.1875 -1.8381
C -0.7392 -0.2924 1.4189
C 1.8880 0.6006 -1.1388
H -0.4017 -0.8627 -1.9509
N -1.3994 0.4485 2.2860
C -0.5005 0.0758 -1.4049
O 1.5065 0.3626 1.5852
H 2.6437 0.6923 -0.3671
N -1.2336 -1.5407 1.1496
N -2.3073 -1.7776 1.8362
H -1.4354 0.0606 -0.8558
H -0.5364 0.8977 -2.1195
SMILES: CN(C)C(=O)c1nnsn1

28
C11H13NO3
H -3.1946 3.2986 -0.1855
H 4.9970 0.6291 1.1048
H -1.2072 -3.3768 -0.3822
C 1.2963 -0.1825 0.0998
C -1.5028 2.0802 -0.9510
O -2.9559 -2.3571 -0.0608
C 0.6055 -1.3633 0.2899
H -0.9061 2.9668 -1.1088
H -2.9451 0.8869 -2.1185
C 4.7538 -0.4216 1.2455
H -3.0096 -1.4198 -0.2957
O 2.6704 -0.0906 0.2264
C -1.6064 -2.5792 0.2506
H 5.1164 -0.9641 0.3751
C -2.7079 1.9025 -1.8419
H -2.8731 2.6515 -2.6006
C -0.7406 0.8897 -0.5209
H 1.0979 -2.2655 0.6172
C -0.7670 -1.3368 0.0576
H 1.1758 1.8817 -0.4671
N -1.4237 -0.2497 -0.3336
C -2.8983 2.2863 -0.4123
O 2.6715 -1.0609 2.2736
C 3.2701 -0.5852 1.3538
H -1.5102 -2.9071 1.2899
C 0.6313 0.9621 -0.3129
H -3.2603 1.5245 0.2611
H 5.2227 -0.7993 2.1465
SMILES: CC(=O)Oc1cc(CO)nc(C2CC2)c1